Enthalpies of homolysis, computed (isolated molecules, 298.15 K, machine-learned potential, ±0.5 kcal/mol)

C=C(C=CC#CC)Oc1ccccc1:

bond,radicals formed,enthalpy of homolysis (kcal/mol)
C-C,C=[C]Oc1ccccc1 + [CH]=CC#CC,117.5
C-C,[CH]=CC(=C)Oc1ccccc1 + [C]#CC,139.9
C-C,[C]#CC=CC(=C)Oc1ccccc1 + methyl radical ([CH3]),121.2
C-O,C=[C]C=CC#CC + phenoxy radical ([O]c1ccccc1),67.0
C-O,C=C([O])C=CC#CC + phenyl radical ([c]1ccccc1),79.5
C-H,[CH]=C(C=CC#CC)Oc1ccccc1 + hydrogen atom ([H]),114.8
C-H,C=C([C]=CC#CC)Oc1ccccc1 + hydrogen atom ([H]),107.8
C-H,C=C(C=[C]C#CC)Oc1ccccc1 + hydrogen atom ([H]),102.2
C-H,[CH2]C#CC=CC(=C)Oc1ccccc1 + hydrogen atom ([H]),86.2
C-H,C=C(C=CC#CC)Oc1[c]cccc1 + hydrogen atom ([H]),114.3
C-H,C=C(C=CC#CC)Oc1c[c]ccc1 + hydrogen atom ([H]),112.8
C-H,C=C(C=CC#CC)Oc1cc[c]cc1 + hydrogen atom ([H]),113.3

CC(=S)N(C)C:

bond,radicals formed,enthalpy of homolysis (kcal/mol)
C-C,methyl radical ([CH3]) + CN(C)[C]=S,81.7
C-N,C[C]=S + C[N]C,90.5
C-N,C[N]C(C)=S + methyl radical ([CH3]),76.9
C-H,[CH2]C(=S)N(C)C + hydrogen atom ([H]),93.0
C-H,[CH2]N(C)C(C)=S + hydrogen atom ([H]),92.1

CC(C)(C)c1cc(O)cc(C=O)c1:

bond,radicals formed,enthalpy of homolysis (kcal/mol)
C-C,methyl radical ([CH3]) + C[C](C)c1cc(O)cc(C=O)c1,76.0
C-C,tert-butyl radical (C[C](C)C) + O=Cc1c[c]cc(O)c1,99.2
C-O,CC(C)(C)c1c[c]cc(C=O)c1 + hydroxyl radical ([OH]),112.0
C-C,CC(C)(C)c1c[c]cc(O)c1 + formyl radical ([CH]=O),99.7
C-H,[CH2]C(C)(C)c1cc(O)cc(C=O)c1 + hydrogen atom ([H]),102.3
C-H,CC(C)(C)c1[c]c(O)cc(C=O)c1 + hydrogen atom ([H]),112.8
O-H,CC(C)(C)c1cc([O])cc(C=O)c1 + hydrogen atom ([H]),88.5
C-H,CC(C)(C)c1cc(O)[c]c(C=O)c1 + hydrogen atom ([H]),115.2
C-H,CC(C)(C)c1cc(O)cc([C]=O)c1 + hydrogen atom ([H]),91.2
C-H,CC(C)(C)c1[c]c(C=O)cc(O)c1 + hydrogen atom ([H]),113.2

CC=Cc1ccc(C)cc1:

bond,radicals formed,enthalpy of homolysis (kcal/mol)
C-C,methyl radical ([CH3]) + [CH]=Cc1ccc(C)cc1,101.4
C-C,[CH]=CC + Cc1cc[c]cc1,116.7
C-C,CC=Cc1cc[c]cc1 + methyl radical ([CH3]),103.4
C-H,[CH2]C=Cc1ccc(C)cc1 + hydrogen atom ([H]),82.6
C-H,C[C]=Cc1ccc(C)cc1 + hydrogen atom ([H]),107.8
C-H,CC=[C]c1ccc(C)cc1 + hydrogen atom ([H]),104.1
C-H,CC=Cc1[c]cc(C)cc1 + hydrogen atom ([H]),112.7
C-H,CC=Cc1c[c]c(C)cc1 + hydrogen atom ([H]),112.3
C-H,[CH2]c1ccc(C=CC)cc1 + hydrogen atom ([H]),87.9

C#Cc1cccc(C(=O)NCCl)c1:

bond,radicals formed,enthalpy of homolysis (kcal/mol)
C-C,[C]#C + O=C(NCCl)c1c[c]ccc1,139.7
C-C,C#Cc1c[c]ccc1 + O=[C]NCCl,102.1
C-N,C#Cc1cccc([C]=O)c1 + [NH]CCl,95.6
C-N,C#Cc1cccc(C([NH])=O)c1 + [CH2]Cl,93.1
C-Cl,C#Cc1cccc(C(=O)N[CH2])c1 + chlorine atom ([Cl]),77.4
C-H,[C]#Cc1cccc(C(=O)NCCl)c1 + hydrogen atom ([H]),131.5
C-H,C#Cc1[c]ccc(C(=O)NCCl)c1 + hydrogen atom ([H]),114.3
C-H,C#Cc1c[c]cc(C(=O)NCCl)c1 + hydrogen atom ([H]),113.2
C-H,C#Cc1cc[c]c(C(=O)NCCl)c1 + hydrogen atom ([H]),111.2
N-H,C#Cc1cccc(C(=O)[N]CCl)c1 + hydrogen atom ([H]),108.8
C-H,C#Cc1cccc(C(=O)N[CH]Cl)c1 + hydrogen atom ([H]),94.3
C-H,C#Cc1[c]c(C(=O)NCCl)ccc1 + hydrogen atom ([H]),111.8

CP(C)(=O)CC=CCC(N)=O:

bond,radicals formed,enthalpy of homolysis (kcal/mol)
C-P,methyl radical ([CH3]) + C[P](=O)CC=CCC(N)=O,88.6
C-P,C[P](C)=O + [CH2]C=CCC(N)=O,77.0
C-C,[CH2]P(C)(C)=O + [CH]=CCC(N)=O,108.5
C-C,[CH]=CCP(C)(C)=O + [CH2]C(N)=O,104.0
C-C,[CH2]C=CCP(C)(C)=O + N[C]=O,78.3
C-N,CP(C)(=O)CC=CC[C]=O + amino radical ([NH2]),104.4
C-H,[CH2]P(C)(=O)CC=CCC(N)=O + hydrogen atom ([H]),103.6
C-H,CP(C)(=O)[CH]C=CCC(N)=O + hydrogen atom ([H]),90.9
C-H,CP(C)(=O)C[C]=CCC(N)=O + hydrogen atom ([H]),108.3
C-H,CP(C)(=O)CC=[C]CC(N)=O + hydrogen atom ([H]),109.2
C-H,CP(C)(=O)CC=C[CH]C(N)=O + hydrogen atom ([H]),87.1
N-H,CP(C)(=O)CC=CCC([NH])=O + hydrogen atom ([H]),114.3

COC(=O)c1scnc1OC:

bond,radicals formed,enthalpy of homolysis (kcal/mol)
C-O,methyl radical ([CH3]) + COc1ncsc1C([O])=O,87.6
C-O,methoxy radical (C[O]) + COc1ncsc1[C]=O,97.8
C-C,CO[C]=O + COc1[c]scn1,113.6
C-O,COC(=O)c1[c]ncs1 + methoxy radical (C[O]),105.8
C-O,COC(=O)c1scnc1[O] + methyl radical ([CH3]),64.9
C-H,[CH2]OC(=O)c1scnc1OC + hydrogen atom ([H]),99.1
C-H,COC(=O)c1s[c]nc1OC + hydrogen atom ([H]),111.8
C-H,[CH2]Oc1ncsc1C(=O)OC + hydrogen atom ([H]),98.8

O=C(Nc1cnccn1)C1CCCc2nncnc21:

bond,radicals formed,enthalpy of homolysis (kcal/mol)
C-N,O=[C]C1CCCc2nncnc21 + [NH]c1cnccn1,90.5
C-N,[NH]C(=O)C1CCCc2nncnc21 + [c]1cnccn1,112.7
C-C,O=[C]Nc1cnccn1 + [CH]1CCCc2nncnc21,76.1
N-H,O=C([N]c1cnccn1)C1CCCc2nncnc21 + hydrogen atom ([H]),105.1
C-H,O=C(Nc1[c]nccn1)C1CCCc2nncnc21 + hydrogen atom ([H]),108.6
C-H,O=C(Nc1cn[c]cn1)C1CCCc2nncnc21 + hydrogen atom ([H]),108.8
C-H,O=C(Nc1cnc[c]n1)C1CCCc2nncnc21 + hydrogen atom ([H]),108.0
C-H,O=C(Nc1cnccn1)[C]1CCCc2nncnc21 + hydrogen atom ([H]),82.9
C-H,O=C(Nc1cnccn1)C1[CH]CCc2nncnc21 + hydrogen atom ([H]),100.5
C-H,O=C(Nc1cnccn1)C1C[CH]Cc2nncnc21 + hydrogen atom ([H]),99.7
C-H,O=C(Nc1cnccn1)C1CC[CH]c2nncnc21 + hydrogen atom ([H]),87.4
C-H,O=C(Nc1cnccn1)C1CCCc2nn[c]nc21 + hydrogen atom ([H]),110.9